# Computed reaction thermochemistry (isolated molecules, 298.15 K, machine-learned potential, ±3 kJ/mol)

reaction	type	heat of reaction (kJ/mol)	Gibbs energy of reaction (kJ/mol)
CCC1C2C(c3ccc(C)cc3)C12 + [H][H] = CCC1CC1Cc1ccc(C)cc1	opening of the three-membered ring with hydrogen	-189	-154
CCC1C2C(c3ccc(C)cc3)C12 + [H][H] = CCCC1CC1c1ccc(C)cc1	opening of the four-membered ring with hydrogen	-188	-153
COC(=O)C1C2C(Oc3ccccc3)C12 + [H][H] = COC(=O)CC1CC1Oc1ccccc1	opening of the four-membered ring with hydrogen	-179	-145
COC(=O)C1C2C(Oc3ccccc3)C12 + [H][H] = COC(=O)C1CC(Oc2ccccc2)C1	opening of the three-membered ring with hydrogen	-204	-167